Tautomeric equilibria, computed (gas phase, 298.15 K, machine-learned potential, ±3 kJ/mol)

tautomer A: tautomer B, ΔH (A to B) (kJ/mol), ΔG (A to B) (kJ/mol), B at equilibrium (%)
COc1cc2ccc(O)cc2o1: COc1cc2c(o1)CC(=O)C=C2, 63, 60, <1
O=NC(Cc1ccco1)c1ccc(F)cc1: ON=C(Cc1ccco1)c1ccc(F)cc1, -75, -73, >99